Conformers (computed, isolated molecules, atoms numbered as in the SMILES, hydrogens last, ±0.4 kJ/mol)

CC(=O)O[C@H]1C[C@@H]1/C=C\c1ccc(C#N)cc1:

conformer: shape | relative energy (kJ/mol)
1: C1-C2-O4-C5 179°; C2-O4-C5-C6 -155°; C6-C7-C8-C9 160°; C8-C9-C10-C11 -138° | 0.00
2: C1-C2-O4-C5 -179°; C2-O4-C5-C6 94°; C6-C7-C8-C9 170°; C8-C9-C10-C11 -148° | 6.72
3: C1-C2-O4-C5 -180°; C2-O4-C5-C6 92°; C6-C7-C8-C9 159°; C8-C9-C10-C11 -142° | 6.79
4: C1-C2-O4-C5 180°; C2-O4-C5-C6 -155°; C6-C7-C8-C9 45°; C8-C9-C10-C11 35° | 8.86

COCOC(=O)c1cccc(-c2ccccc2)c1:

1: C1-O2-C3-O4 68°; O2-C3-O4-C5 85°; C3-O4-C5-O6 4°; O4-C5-C7-C8 0°; C10-C11-C12-C13 142° | 0.00
2: C1-O2-C3-O4 -68°; O2-C3-O4-C5 -86°; C3-O4-C5-O6 -6°; O4-C5-C7-C8 -2°; C10-C11-C12-C13 -38° | 0.12
3: C1-O2-C3-O4 -68°; O2-C3-O4-C5 -86°; C3-O4-C5-O6 -3°; O4-C5-C7-C8 -180°; C10-C11-C12-C13 -40° | 0.15
4: C1-O2-C3-O4 -69°; O2-C3-O4-C5 179°; C3-O4-C5-O6 1°; O4-C5-C7-C8 178°; C10-C11-C12-C13 141° | 0.73
5: C1-O2-C3-O4 -71°; O2-C3-O4-C5 179°; C3-O4-C5-O6 0°; O4-C5-C7-C8 -3°; C10-C11-C12-C13 -142° | 0.96

C=C/C=C(/OC(F)(F)F)C(=O)Br:

1: C1-C2-C3-C4 180°; C3-C4-O5-C6 89°; C4-O5-C6-F7 -70°; C3-C4-C10-O11 -16° | 0.00
2: C1-C2-C3-C4 -179°; C3-C4-O5-C6 0°; C4-O5-C6-F7 -61°; C3-C4-C10-O11 10° | 7.16
3: C1-C2-C3-C4 -43°; C3-C4-O5-C6 -101°; C4-O5-C6-F7 -173°; C3-C4-C10-O11 37° | 21.01

C=C/C=C(\OC(F)(F)F)C(=O)Br:

1: C1-C2-C3-C4 180°; C3-C4-O5-C6 -97°; C4-O5-C6-F7 69°; C3-C4-C10-O11 -171° | 0.00
2: C1-C2-C3-C4 -180°; C3-C4-O5-C6 96°; C4-O5-C6-F7 171°; C3-C4-C10-O11 -18° | 2.18
3: C1-C2-C3-C4 -20°; C3-C4-O5-C6 -99°; C4-O5-C6-F7 -56°; C3-C4-C10-O11 -169° | 16.82
4: C1-C2-C3-C4 -20°; C3-C4-O5-C6 -98°; C4-O5-C6-F7 -172°; C3-C4-C10-O11 20° | 18.30
5: C1-C2-C3-C4 -180°; C3-C4-O5-C6 0°; C4-O5-C6-F7 -180°; C3-C4-C10-O11 0° | 22.43

NNc1cccc(C(=O)NC2CCCCCC2)c1:

1: H19-N1-N2-C3 35°; N1-N2-C3-C4 25°; C6-C7-C8-O9 158°; C7-C8-N10-C11 -178°; C8-N10-C11-C12 -78° | 0.00
2: H19-N1-N2-C3 84°; N1-N2-C3-C4 -25°; C6-C7-C8-O9 159°; C7-C8-N10-C11 -175°; C8-N10-C11-C12 -155° | 1.95
3: H19-N1-N2-C3 -93°; N1-N2-C3-C4 -25°; C6-C7-C8-O9 -161°; C7-C8-N10-C11 175°; C8-N10-C11-C12 -73° | 2.75
4: H19-N1-N2-C3 -34°; N1-N2-C3-C4 158°; C6-C7-C8-O9 26°; C7-C8-N10-C11 180°; C8-N10-C11-C12 -163° | 4.97
5: H19-N1-N2-C3 -83°; N1-N2-C3-C4 25°; C6-C7-C8-O9 -155°; C7-C8-N10-C11 178°; C8-N10-C11-C12 68° | 10.58

CCc1cc2cccc(Cc3ccccc3)c2[nH]1:

1: C1-C2-C3-C4 -117°; C8-C9-C10-C11 131°; C9-C10-C11-C12 -47° | 0.00
2: C1-C2-C3-C4 -2°; C8-C9-C10-C11 130°; C9-C10-C11-C12 -48° | 1.09
3: C1-C2-C3-C4 -115°; C8-C9-C10-C11 -131°; C9-C10-C11-C12 -129° | 1.38